Conformers, computed (gas phase, atoms numbered as in the SMILES, hydrogens last, machine-learned potential, ±0.1 kcal/mol):

O=C(O[C@H]1CO[C@H]2NCCC[C@@H]12)C1CCCC1:

| conformer | shape | energy above the lowest (kcal/mol) |
| --- | --- | --- |
| 1 | O1-C2-O3-C4 1°; C2-O3-C4-C5 67°; O1-C2-C13-C14 16°; O6 on C7 axial; C4 on C12 equatorial | 0.00 |
| 2 | O1-C2-O3-C4 0°; C2-O3-C4-C5 171°; O1-C2-C13-C14 21°; O6 on C7 axial; C4 on C12 equatorial | 0.04 |
| 3 | O1-C2-O3-C4 0°; C2-O3-C4-C5 171°; O1-C2-C13-C14 -82°; O6 on C7 axial; C4 on C12 equatorial | 0.12 |
| 4 | O1-C2-O3-C4 0°; C2-O3-C4-C5 172°; O1-C2-C13-C14 -75°; O6 on C7 axial; C4 on C12 equatorial | 0.15 |
| 5 | O1-C2-O3-C4 1°; C2-O3-C4-C5 172°; O1-C2-C13-C14 -6°; O6 on C7 axial; C4 on C12 equatorial | 3.17 |

O=C(O[C@H]1CO[C@@H]2NCCC[C@H]21)C1CCCC1:

| conformer | shape | energy above the lowest (kcal/mol) |
| --- | --- | --- |
| 1 | O1-C2-O3-C4 -2°; C2-O3-C4-C5 77°; O1-C2-C13-C14 106°; O6 on C7 equatorial; C4 on C12 equatorial | 0.00 |
| 2 | O1-C2-O3-C4 2°; C2-O3-C4-C5 75°; O1-C2-C13-C14 -104°; O6 on C7 equatorial; C4 on C12 equatorial | 0.01 |
| 3 | O1-C2-O3-C4 -2°; C2-O3-C4-C5 160°; O1-C2-C13-C14 -43°; O6 on C7 equatorial; C4 on C12 equatorial | 0.13 |
| 4 | O1-C2-O3-C4 -2°; C2-O3-C4-C5 161°; O1-C2-C13-C14 4°; O6 on C7 equatorial; C4 on C12 equatorial | 0.20 |
| 5 | O1-C2-O3-C4 0°; C2-O3-C4-C5 158°; O1-C2-C13-C14 -121°; O6 on C7 equatorial; C4 on C12 equatorial | 0.47 |

O=C(O[C@H]1CO[C@@H]2NCCC[C@@H]21)C1CCCC1:

| conformer | shape | energy above the lowest (kcal/mol) |
| --- | --- | --- |
| 1 | O1-C2-O3-C4 2°; C2-O3-C4-C5 155°; O1-C2-C13-C14 35°; O6 on C7 equatorial; C4 on C12 axial | 0.00 |
| 2 | O1-C2-O3-C4 1°; C2-O3-C4-C5 153°; O1-C2-C13-C14 52°; O6 on C7 equatorial; C4 on C12 axial | 0.05 |
| 3 | O1-C2-O3-C4 0°; C2-O3-C4-C5 154°; O1-C2-C13-C14 -119°; O6 on C7 equatorial; C4 on C12 axial | 0.30 |
| 4 | O1-C2-O3-C4 2°; C2-O3-C4-C5 153°; O1-C2-C13-C14 -111°; O6 on C7 equatorial; C4 on C12 axial | 0.32 |
| 5 | O1-C2-O3-C4 0°; C2-O3-C4-C5 76°; O1-C2-C13-C14 -100° | 5.08 |

O=C(O[C@H]1COC[C@H]2CSCCC[C@H]21)N1CCC[C@H]2OCN[C@H]21:

| conformer | shape | energy above the lowest (kcal/mol) |
| --- | --- | --- |
| 1 | O1-C2-O3-C4 2°; C2-O3-C4-C5 85°; O1-C2-N15-C16 14°; O3 on C4 axial; C9 on C8 axial; C13 on C14 equatorial | 0.00 |
| 2 | O1-C2-O3-C4 -2°; C2-O3-C4-C5 157°; O1-C2-N15-C16 163°; O3 on C4 equatorial; C9 on C8 equatorial; C13 on C14 axial; hydrogen bond N22-H···O1 2.13 Å | 2.79 |
| 3 | O1-C2-O3-C4 0°; C2-O3-C4-C5 159°; O1-C2-N15-C16 163°; O3 on C4 equatorial; C9 on C8 equatorial; C13 on C14 axial; hydrogen bond N22-H···O1 2.12 Å | 3.62 |
| 4 | O1-C2-O3-C4 -3°; C2-O3-C4-C5 163°; O1-C2-N15-C16 -14°; O3 on C4 equatorial; C9 on C8 equatorial; C13 on C14 axial | 3.66 |
| 5 | O1-C2-O3-C4 0°; C2-O3-C4-C5 81°; O1-C2-N15-C16 -14°; O3 on C4 equatorial; C9 on C8 equatorial; C13 on C14 axial | 4.16 |